Enthalpies of homolysis (calculated, gas phase, 298.15 K, some bonds left out, ±0.02 eV)

C#CCC=[O+][O-]:

{"bond": "C-C", "radicals_formed": "[C]#C + [CH2]C=[O+][O-]", "enthalpy_of_homolysis_ev": 3.892}
{"bond": "C-H", "radicals_formed": "[C]#CCC=[O+][O-] + hydrogen atom ([H])", "enthalpy_of_homolysis_ev": 5.807}
{"bond": "C-H", "radicals_formed": "C#C[CH]C=[O+][O-] + hydrogen atom ([H])", "enthalpy_of_homolysis_ev": 2.776}
{"bond": "C-H", "radicals_formed": "C#CC[C]=[O+][O-] + hydrogen atom ([H])", "enthalpy_of_homolysis_ev": 4.778}

CNC1COC1S(=O)(=O)Nc1cc(O)ccc1CO:

{"bond": "C-N", "radicals_formed": "methyl radical ([CH3]) + [NH]C1COC1S(=O)(=O)Nc1cc(O)ccc1CO", "enthalpy_of_homolysis_ev": 3.656}
{"bond": "C-N", "radicals_formed": "C[NH] + O=S(=O)(Nc1cc(O)ccc1CO)C1[CH]CO1", "enthalpy_of_homolysis_ev": 3.815}
{"bond": "C-S", "radicals_formed": "CNC1[CH]OC1 + O=[S](=O)Nc1cc(O)ccc1CO", "enthalpy_of_homolysis_ev": 3.207}
{"bond": "N-S", "radicals_formed": "CNC1COC1[S](=O)=O + [NH]c1cc(O)ccc1CO", "enthalpy_of_homolysis_ev": 2.718}
{"bond": "C-N", "radicals_formed": "CNC1COC1S([NH])(=O)=O + OCc1[c]cc(O)cc1", "enthalpy_of_homolysis_ev": 4.833}
{"bond": "C-O", "radicals_formed": "CNC1COC1S(=O)(=O)Nc1c[c]ccc1CO + hydroxyl radical ([OH])", "enthalpy_of_homolysis_ev": 4.870}
{"bond": "C-C", "radicals_formed": "CNC1COC1S(=O)(=O)Nc1[c]ccc(O)c1 + [CH2]O", "enthalpy_of_homolysis_ev": 4.509}
{"bond": "C-O", "radicals_formed": "[CH2]c1ccc(O)cc1NS(=O)(=O)C1OCC1NC + hydroxyl radical ([OH])", "enthalpy_of_homolysis_ev": 3.621}
{"bond": "C-H", "radicals_formed": "[CH2]NC1COC1S(=O)(=O)Nc1cc(O)ccc1CO + hydrogen atom ([H])", "enthalpy_of_homolysis_ev": 4.084}
{"bond": "N-H", "radicals_formed": "C[N]C1COC1S(=O)(=O)Nc1cc(O)ccc1CO + hydrogen atom ([H])", "enthalpy_of_homolysis_ev": 4.160}
{"bond": "C-H", "radicals_formed": "CN[C]1COC1S(=O)(=O)Nc1cc(O)ccc1CO + hydrogen atom ([H])", "enthalpy_of_homolysis_ev": 4.105}
{"bond": "C-H", "radicals_formed": "CNC1[CH]OC1S(=O)(=O)Nc1cc(O)ccc1CO + hydrogen atom ([H])", "enthalpy_of_homolysis_ev": 4.295}
{"bond": "C-H", "radicals_formed": "CNC1CO[C]1S(=O)(=O)Nc1cc(O)ccc1CO + hydrogen atom ([H])", "enthalpy_of_homolysis_ev": 4.230}
{"bond": "N-H", "radicals_formed": "CNC1COC1S(=O)(=O)[N]c1cc(O)ccc1CO + hydrogen atom ([H])", "enthalpy_of_homolysis_ev": 4.037}
{"bond": "C-H", "radicals_formed": "CNC1COC1S(=O)(=O)Nc1[c]c(O)ccc1CO + hydrogen atom ([H])", "enthalpy_of_homolysis_ev": 5.013}
{"bond": "O-H", "radicals_formed": "CNC1COC1S(=O)(=O)Nc1cc([O])ccc1CO + hydrogen atom ([H])", "enthalpy_of_homolysis_ev": 3.867}
{"bond": "C-H", "radicals_formed": "CNC1COC1S(=O)(=O)Nc1cc(O)[c]cc1CO + hydrogen atom ([H])", "enthalpy_of_homolysis_ev": 5.013}
{"bond": "C-H", "radicals_formed": "CNC1COC1S(=O)(=O)Nc1cc(O)c[c]c1CO + hydrogen atom ([H])", "enthalpy_of_homolysis_ev": 4.899}
{"bond": "C-H", "radicals_formed": "CNC1COC1S(=O)(=O)Nc1cc(O)ccc1[CH]O + hydrogen atom ([H])", "enthalpy_of_homolysis_ev": 3.823}
{"bond": "O-H", "radicals_formed": "CNC1COC1S(=O)(=O)Nc1cc(O)ccc1C[O] + hydrogen atom ([H])", "enthalpy_of_homolysis_ev": 4.570}

Oc1cnccc1S:

{"bond": "C-O", "radicals_formed": "hydroxyl radical ([OH]) + Sc1[c]cncc1", "enthalpy_of_homolysis_ev": 4.868}
{"bond": "C-S", "radicals_formed": "Oc1[c]ccnc1 + sulfanyl radical ([SH])", "enthalpy_of_homolysis_ev": 3.884}
{"bond": "O-H", "radicals_formed": "[O]c1cnccc1S + hydrogen atom ([H])", "enthalpy_of_homolysis_ev": 3.609}
{"bond": "C-H", "radicals_formed": "Oc1[c]nccc1S + hydrogen atom ([H])", "enthalpy_of_homolysis_ev": 4.600}
{"bond": "C-H", "radicals_formed": "Oc1cn[c]cc1S + hydrogen atom ([H])", "enthalpy_of_homolysis_ev": 4.705}
{"bond": "C-H", "radicals_formed": "Oc1cnc[c]c1S + hydrogen atom ([H])", "enthalpy_of_homolysis_ev": 4.918}
{"bond": "S-H", "radicals_formed": "Oc1cnccc1[S] + hydrogen atom ([H])", "enthalpy_of_homolysis_ev": 3.395}

O=CCNC(=O)C[SiH3]:

{"bond": "C-C", "radicals_formed": "formyl radical ([CH]=O) + [CH2]NC(=O)C[SiH3]", "enthalpy_of_homolysis_ev": 3.396}
{"bond": "C-N", "radicals_formed": "[CH2]C=O + [NH]C(=O)C[SiH3]", "enthalpy_of_homolysis_ev": 3.870}
{"bond": "C-N", "radicals_formed": "[NH]CC=O + O=[C]C[SiH3]", "enthalpy_of_homolysis_ev": 4.212}
{"bond": "C-C", "radicals_formed": "O=[C]NCC=O + [CH2][SiH3]", "enthalpy_of_homolysis_ev": 3.792}
{"bond": "C-Si", "radicals_formed": "[CH2]C(=O)NCC=O + [SiH3]", "enthalpy_of_homolysis_ev": 3.638}
{"bond": "C-H", "radicals_formed": "O=[C]CNC(=O)C[SiH3] + hydrogen atom ([H])", "enthalpy_of_homolysis_ev": 3.980}
{"bond": "C-H", "radicals_formed": "O=C[CH]NC(=O)C[SiH3] + hydrogen atom ([H])", "enthalpy_of_homolysis_ev": 3.461}
{"bond": "N-H", "radicals_formed": "O=CC[N]C(=O)C[SiH3] + hydrogen atom ([H])", "enthalpy_of_homolysis_ev": 4.748}
{"bond": "C-H", "radicals_formed": "O=CCNC(=O)[CH][SiH3] + hydrogen atom ([H])", "enthalpy_of_homolysis_ev": 4.147}
{"bond": "Si-H", "radicals_formed": "O=CCNC(=O)C[SiH2] + hydrogen atom ([H])", "enthalpy_of_homolysis_ev": 4.014}